Distorted molecules, calculated positions (Å) and forces (eV/Å, ±0.009). Atoms in the order of the SMILES, hydrogens last

## C#CCC/C(=N\Cc1ccc(OC)cc1)OC

Energy above the relaxed shape: 0.510 eV

atom x y z Fx Fy Fz
C1 1.901 -2.173 2.698 -2.008 1.323 -0.827
C2 0.936 -1.531 2.319 0.930 -0.224 0.483
C3 -0.166 -0.660 1.896 -0.086 -0.628 -1.900
C4 0.100 0.840 2.145 1.440 -0.761 -0.908
C5 -1.007 1.665 1.658 -0.459 0.565 -0.692
N6 -1.113 2.376 0.619 0.920 0.377 -1.162
C7 0.041 2.415 -0.351 -0.781 -0.912 1.438
C8 0.170 1.099 -1.066 2.088 -0.260 0.413
C9 1.396 0.408 -1.092 0.942 1.677 0.908
C10 1.586 -0.806 -1.718 -1.094 0.192 0.120
C11 0.473 -1.384 -2.330 1.316 -0.231 -0.094
O12 0.505 -2.567 -2.978 -0.508 -0.394 -0.156
C13 1.694 -3.275 -2.935 1.734 -1.531 0.060
C14 -0.713 -0.711 -2.345 -2.196 -1.003 -0.855
C15 -0.864 0.483 -1.703 -0.928 0.723 -0.165
O16 -2.050 1.583 2.480 -0.413 -0.356 1.012
C17 -3.201 2.312 2.130 -0.300 -0.055 -1.252
H18 2.716 -2.741 2.981 0.963 -0.704 0.378
H19 -1.081 -0.968 2.375 -0.286 -0.025 0.363
H20 -0.355 -0.875 0.768 0.395 0.602 1.718
H21 1.028 1.114 1.601 -0.501 -0.155 0.479
H22 0.238 1.028 3.192 0.124 -0.034 0.547
H23 0.975 2.668 0.169 -0.167 -0.029 -0.241
H24 -0.199 3.179 -1.048 -0.095 0.772 -0.524
H25 2.273 0.906 -0.601 -0.829 -0.626 -0.448
H26 2.527 -1.279 -1.661 0.766 -0.425 -0.066
H27 2.536 -2.741 -3.416 -0.455 -0.061 0.037
H28 1.575 -4.258 -3.464 -0.218 1.090 0.382
H29 2.056 -3.530 -1.905 -0.593 0.350 -0.543
H30 -1.588 -1.187 -2.853 0.935 0.466 0.464
H31 -1.802 0.993 -1.714 -0.641 0.069 -0.074
H32 -3.927 2.124 2.885 -0.377 -0.094 0.601
H33 -3.597 1.998 1.153 0.173 -0.121 0.289
H34 -2.998 3.363 2.017 0.209 0.421 0.217

## [O-][N+]#CCF

Energy above the relaxed shape: 0.984 eV

atom x y z Fx Fy Fz
O1 -2.254 0.858 1.547 -2.366 0.859 1.560
N2 -1.342 0.512 0.902 -0.428 0.142 0.258
C3 -0.419 0.183 0.329 4.795 -1.869 -3.910
C4 0.719 -0.329 -0.692 -0.820 -2.894 5.148
F5 1.919 0.094 -0.264 1.368 1.644 0.404
H6 0.567 0.071 -1.642 -0.677 -0.142 -1.624
H7 0.937 -1.490 -0.407 -1.872 2.260 -1.837